Computed bonds broken and formed (gas phase, 298.15 K, bond dissociation enthalpies in kJ/mol, from a machine-learned potential, ±1.8 kJ/mol)

CC(Cl)CS + ammonia (N) → NCS + chloroethane (CCCl); broken C-C in CC(Cl)CS 343, N-H in ammonia (N) 449; formed C-N in NCS 339, C-H in chloroethane (CCCl) 407; ΔH 792 - 746 = 46 kJ/mol

CC(F)CS + methane (C) → CSCC(C)F + hydrogen ([H][H]); broken S-H in CC(F)CS 366, C-H in methane (C) 438; formed S-C in CSCC(C)F 307, H-H in hydrogen ([H][H]) 435; ΔH 804 - 742 = 62 kJ/mol

CC(N)CC(N)=O + methane (C) → methylamine (CN) + CCCC(N)=O; broken N-C in CC(N)CC(N)=O 368, C-H in methane (C) 438; formed N-C in methylamine (CN) 352, C-H in CCCC(N)=O 413; ΔH 806 - 765 = 41 kJ/mol

CC(N)CCN + chlorine (ClCl) → CC(N)CCCl + NCl; broken C-N in CC(N)CCN 357, Cl-Cl in chlorine (ClCl) 242; formed C-Cl in CC(N)CCCl 355, N-Cl in NCl 256; ΔH 599 - 611 = -12 kJ/mol